Proton affinities, computed (gas phase, 298.15 K, ±0.02 eV):

CC(C)(CC(N)=O)Cc1ccccc1:

ion formed: atom, proton affinity (eV)
- CC(C)(CC(N)=[OH+])Cc1ccccc1: O, 9.534

BCc1ccc(N)cc1:

- BCc1ccc([NH3+])cc1: N, 9.162

CP(C)C(=C=O)CCN:

- C[PH+](C)C(=C=O)CCN: P, 10.059
- CP(C)C(=C=O)CC[NH3+]: N, 9.795

CC[SiH2]P(C)C:

- CC[SiH2][PH+](C)C: P, 9.897